## Tautomeric equilibria (calculated, gas phase, 298.15 K, ±0.5 kcal/mol)

tautomer A: tautomer B; ΔH (A to B) (kcal/mol); ΔG (A to B) (kcal/mol)
C=COCC(C)=N: C=COCC(=C)N; 3.0; 3.0
C=COC=C(C)N: C=COCC(=C)N; 1.9; 2.2
O=CN1CCC(=CO)C1: O=CC1CCN(C=O)C1; -8.1; -7.9
C#CCC1=C(O)NC(=O)C1S: C#CCC1C(=O)NC(=O)C1S; -20.4; -20.0
C#CCC1C(=O)NC(O)C1=S: C#CCC1C(=O)NC(=O)C1S; -22.1; -22.5
C#CCC1C(=S)C(O)N=C1O: C#CCC1C(=O)NC(=O)C1S; -35.3; -35.7
C#CCc1c(O)[nH]c(O)c1S: C#CCC1C(=O)NC(=O)C1S; -29.0; -28.8